Enthalpies of isomers, computed (isolated molecules, 298.15 K, machine-learned potential, ±0.6 kcal/mol):

C10H13BO4

isomer: relative enthalpy (kcal/mol)
- O=C(CCc1ccccc1)[C@H](O)B(O)O: 0.0
- CC(=O)COc1cc(B(O)O)ccc1C: 5.6
- COc1ccc(/C=C(\O)CB(O)O)cc1: 15.1
- COc1ccc(CO/C=C\B(O)O)cc1: 28.8

C10H12BrN

- Br[C@H]1CC[C@@H](c2ccncc2)C1: 0.0
- C/N=C(\Br)CCc1ccccc1: 6.3
- NCc1cccc(/C=C/CBr)c1: 12.2